**Geometry and vibrations, calculated (gas phase, Å, at the energy minimum)**

**C=C(C)[P@@H]CC1CCC1, C8H15P**

24
C8H15P
C -1.66 -2.26 0.57
C -1.77 -1.30 -0.35
C -2.91 -0.32 -0.33
P -0.63 -1.15 -1.76
C 0.16 0.49 -1.40
C 0.66 0.69 0.01
C 1.86 -0.16 0.50
C 2.37 1.09 1.26
C 1.49 1.96 0.34
H -0.83 -2.96 0.57
H -2.40 -2.38 1.35
H -3.46 -0.35 -1.28
H -3.60 -0.54 0.48
H -2.55 0.70 -0.21
H 0.40 -1.96 -1.23
H 0.98 0.59 -2.11
H -0.57 1.26 -1.67
H -0.16 0.60 0.73
H 2.52 -0.41 -0.33
H 1.64 -1.06 1.08
H 3.44 1.27 1.27
H 1.99 1.10 2.29
H 2.05 2.28 -0.54
H 0.97 2.81 0.76

Frequencies (harmonic, cm-1): 45, 60, 83, 128, 149, 178, 230, 303, 339, 378, 395, 474, 603, 626, 674, 707, 748, 785, 791, 846, 907, 915, 919, 939, 962, 965, 985, 1026, 1049, 1067, 1092, 1135, 1197, 1211, 1238, 1248, 1256, 1262, 1268, 1283, 1300, 1386, 1408, 1443, 1456, 1481, 1487, 1490, 1500, 1516, 1662, 2404, 3023, 3026, 3046, 3050, 3056, 3070, 3071, 3089, 3112, 3115, 3118, 3127, 3132, 3218
Zero-point energy: 552 kJ/mol
Entropy at 298.15 K (vibrations below 60 cm^-1 counted as 60): 429.4 J/(mol K)
Rotational constants (GHz): 2.235, 0.780, 0.748

**C#C[C@@H](C)Oc1cccc(NC(=O)Nc2nnccc2C(C)=O)n1, C16H15N5O3**

39
C16H15N5O3
C 0.11 0.17 -5.27
C 0.14 0.55 -4.13
C 0.21 0.99 -2.74
C 1.63 1.38 -2.34
O -0.67 2.12 -2.62
C -1.14 2.45 -1.41
C -1.91 3.61 -1.32
C -2.41 3.95 -0.08
C -2.13 3.16 1.03
C -1.35 2.03 0.83
N -1.05 1.22 1.93
C -0.33 0.05 2.06
O -0.07 -0.39 3.16
N 0.01 -0.56 0.88
C 0.97 -1.56 0.78
N 1.71 -1.43 -0.32
N 2.70 -2.27 -0.58
C 2.99 -3.22 0.31
C 2.24 -3.42 1.46
C 1.15 -2.60 1.71
C 0.26 -2.97 2.86
C -1.23 -2.96 2.65
O 0.75 -3.43 3.86
N -0.87 1.67 -0.36
H 0.08 -0.16 -6.28
H -0.15 0.18 -2.10
H 2.28 0.51 -2.43
H 1.65 1.71 -1.31
H 1.98 2.17 -2.99
H -2.10 4.19 -2.21
H -3.01 4.84 0.03
H -2.51 3.41 2.01
H -1.32 1.58 2.83
H -0.08 0.04 0.06
H 3.83 -3.84 0.06
H 2.46 -4.22 2.15
H -1.55 -3.99 2.48
H -1.54 -2.36 1.80
H -1.71 -2.60 3.56

Frequencies (harmonic, cm-1): 21, 27, 43, 58, 73, 81, 88, 94, 119, 128, 134, 156, 174, 200, 215, 229, 245, 258, 261, 297, 327, 355, 369, 400, 407, 432, 456, 497, 525, 538, 558, 569, 573, 623, 627, 634, 646, 671, 677, 680, 702, 737, 756, 763, 790, 797, 804, 829, 853, 865, 873, 922, 946, 993, 1000, 1006, 1012, 1017, 1040, 1064, 1076, 1094, 1101, 1108, 1126, 1148, 1165, 1176, 1184, 1242, 1276, 1292, 1301, 1327, 1329, 1348, 1370, 1388, 1395, 1413, 1463, 1473, 1483, 1487, 1489, 1498, 1500, 1518, 1576, 1597, 1623, 1640, 1661, 1760, 1771, 2185, 3052, 3056, 3088, 3133, 3145, 3150, 3169, 3196, 3201, 3211, 3215, 3234, 3387, 3464, 3632
Zero-point energy: 778 kJ/mol
Entropy at 298.15 K (vibrations below 60 cm^-1 counted as 60): 648.4 J/(mol K)
Rotational constants (GHz): 0.341, 0.176, 0.125